# Reaction enthalpies from bond strengths (computed, isolated molecules, 298.15 K, bond dissociation enthalpies in kJ/mol, ±2 kJ/mol)

Cc1ccnc(Cl)c1 + hydrogen chloride, Cl → Cc1cc(Cl)ncc1Cl + hydrogen, [H][H]: ΔH 64.5 kJ/mol
  broken: C-H in Cc1ccnc(Cl)c1 477.3, Cl-H in hydrogen chloride, Cl 431.1
  formed: C-Cl in Cc1cc(Cl)ncc1Cl 408.5, H-H in hydrogen, [H][H] 435.4

CS(=O)CC=[N+]=[N-] + chloromethane, CCl → CCS(C)=O + [N-]=[N+]=CCl: ΔH 27.7 kJ/mol
  broken: C-C in CS(=O)CC=[N+]=[N-] 362.6, C-Cl in chloromethane, CCl 349.7
  formed: C-C in CCS(C)=O 377.7, C-Cl in [N-]=[N+]=CCl 306.9

NCc1c[nH]c(F)n1 + chloromethane, CCl → Cc1c[nH]c(F)n1 + NCCl: ΔH -25.1 kJ/mol
  broken: C-C in NCc1c[nH]c(F)n1 431.3, C-Cl in chloromethane, CCl 349.7
  formed: C-C in Cc1c[nH]c(F)n1 463.3, C-Cl in NCCl 342.8